**Calculated enthalpies of isomers (gas phase, 298.15 K)**

**C3H7ClSi (±0.6 kJ/mol)**

isomer,enthalpy above the lowest of these (kJ/mol)
[SiH3]C/C=C\Cl,0.0
[SiH3]C/C=C/Cl,5.9

**C8H10OS (±1.9 kJ/mol)**

isomer,enthalpy above the lowest of these (kJ/mol)
COc1ccc(CS)cc1,16.4
C#C/C=C\O[C@@H](C=C)SC,294.4
CCOc1ccccc1S,0.0
c1cc2c(o1)SCCCC2,33.6

**C12H13N5O2 (±1.2 kJ/mol)**

isomer,enthalpy above the lowest of these (kJ/mol)
N[C@@H]1C[C@@]1(NCc1cc2ncncc2cn1)C(=O)O,3.8
N[C@@H]1C[C@]1(NCc1cc2ncncc2cn1)C(=O)O,0.0

**C6H14N2O2 (±1.9 kJ/mol)**

isomer,enthalpy above the lowest of these (kJ/mol)
CC(C)N[C@@H](CN)C(=O)O,42.8
CC(C)COC(=O)C(N)N,58.3
CC(C)NC(=O)NCCO,24.9
CONC(=O)NC(C)(C)C,181.7
COCNC(=O)NC(C)C,56.3
CC(C)(C)NC(=O)NCO,0.0
CC(C)[C@@H](N)C(=O)OCN,46.5
CC(C)[C@@H](NCN)C(=O)O,48.7

**C14H20BNO6S2 (±1.4 kJ/mol)**

isomer,enthalpy above the lowest of these (kJ/mol)
CS(=O)(=O)[C@@]1(OC(=O)c2ccccc2B(O)O)CSCC[C@H]1CN,1.9
CS(=O)(=O)[C@@]1(OC(=O)c2ccccc2B(O)O)CSCC[C@@H]1CN,0.0

**C9H12O (±0.8 kJ/mol)**

isomer,enthalpy above the lowest of these (kJ/mol)
C1=C([C@@H]2CO2)C[C@H]1C1CC1,0.0
C1=C([C@@H]2CO2)C[C@@H]1C1CC1,0.0

**C12H23NOS (±3 kJ/mol)**

isomer,enthalpy above the lowest of these (kJ/mol)
CN[C@@]12CC[C@@H](S)C[C@@H]1C[C@@H](CCO)C2,0.0
CN([C@@H]1CCCOCC1)[C@H]1CCCSC1,80.5
CC(C)[C@@]1(N(C)C)CO[C@@H]2CSCC[C@H]21,71.3

**C12H22O (±2 kJ/mol)**

isomer,enthalpy above the lowest of these (kJ/mol)
C=C[C@@H](COC)C[C@H](C=C)C(C)C,208.6
CC(=O)[C@@H]1CCC[C@H](C(C)(C)C)C1,0.0